Computed forces (kcal/mol/Å, ±0.2) and positions (Å), distorted molecules. Atoms in the order of the SMILES, hydrogens last

CC(=O)N[C@@H](CP(C)C)C(=O)O:

Energy above the relaxed shape: 5.2 kcal/mol

26
forces, positions
C 0.1 -0.1 0.3 -0.904 -2.965 -1.463
C -0.3 0.9 -1.7 -1.066 -1.960 -0.351
O 0.0 -0.4 1.0 -1.064 -2.283 0.825
N -1.9 -0.6 -1.5 -1.184 -0.666 -0.740
C 10.7 -11.9 10.6 -1.392 0.386 0.227
C -32.7 109.3 -57.2 -0.127 0.611 1.114
P -8.4 -11.3 11.0 1.306 1.269 0.086
C 3.4 0.8 -1.6 2.110 -0.328 -0.343
C 1.3 0.2 -0.3 2.377 1.741 1.501
C 5.9 1.9 3.2 -1.859 1.604 -0.538
O -0.4 -1.1 0.7 -2.056 1.638 -1.725
O 0.0 -0.8 0.7 -2.053 2.656 0.270
H -0.1 0.0 -0.1 -1.649 -3.747 -1.334
H 0.0 0.0 0.0 -1.002 -2.527 -2.453
H 0.1 0.0 -0.2 0.078 -3.424 -1.368
H -0.2 -0.4 -0.1 -1.316 -0.423 -1.708
H -1.8 0.0 -1.0 -2.199 0.096 0.906
H 6.7 -19.9 -5.3 -0.394 1.474 1.778
H 16.8 -67.6 42.6 0.100 -0.216 1.635
H -0.2 -0.1 -0.1 1.581 -0.804 -1.166
H 0.1 0.6 -0.1 2.137 -1.011 0.507
H 0.4 -0.9 -0.3 3.130 -0.126 -0.670
H 0.0 0.4 -0.6 2.445 0.943 2.242
H 0.9 0.4 0.2 3.377 1.967 1.133
H -0.1 0.0 0.0 1.982 2.637 1.978
H -0.3 0.5 -0.2 -2.338 3.385 -0.294

COC(CP(C)C)(OC)[S@@](C)=O:

Energy above the relaxed shape: 9.4 kcal/mol

29
forces, positions
C -3.5 -47.0 35.2 -0.220 0.908 -2.610
O 12.4 -13.9 21.1 0.279 1.352 -1.345
C 2.3 3.8 -38.6 0.653 0.376 -0.367
C 10.5 3.2 6.3 -0.378 -0.699 -0.130
P -22.6 -10.7 -9.7 -2.068 -0.048 0.138
C -12.0 -3.4 -1.8 -2.837 -1.683 0.556
C 17.6 -34.6 11.2 -2.014 0.667 1.809
O 1.1 13.5 -1.5 0.955 1.028 0.791
C 14.2 -50.9 67.9 1.664 2.293 0.623
S -16.2 26.7 -17.5 2.282 -0.457 -1.032
C -13.1 -27.1 24.5 2.656 -1.393 0.389
O 1.5 -4.6 1.0 1.856 -1.395 -2.107
H -7.2 38.1 -29.1 -0.434 1.787 -3.106
H 4.1 3.4 -3.4 -1.155 0.351 -2.452
H 3.2 3.7 -3.4 0.484 0.261 -3.120
H -0.7 -5.3 3.8 -0.048 -1.236 0.756
H 0.0 4.6 1.8 -0.391 -1.406 -0.969
H 16.1 -4.7 -10.1 -3.885 -1.507 0.897
H -4.7 11.4 11.2 -2.822 -2.356 -0.328
H 1.5 3.7 -1.2 -2.318 -2.203 1.369
H -9.0 0.6 1.2 -3.006 0.858 2.180
H -10.5 9.1 -6.6 -1.467 -0.013 2.501
H 12.1 26.8 1.1 -1.463 1.563 1.756
H 16.3 0.0 -14.1 2.536 2.149 0.034
H -28.3 35.3 -17.7 1.033 3.010 0.239
H -3.1 8.5 -25.2 1.952 2.475 1.689
H 2.1 -6.5 -8.7 2.630 -0.754 1.285
H 6.4 14.7 0.8 1.940 -2.240 0.472
H 9.6 1.6 1.6 3.624 -1.841 0.230